Conformers (computed, isolated molecules, atoms numbered as in the SMILES, hydrogens last, ±0.1 kcal/mol)

NC[C@@H]1C[C@H](B(O)O)CC[C@@H]1C(=O)NC1CCCCC1:

| conformer | shape | relative energy (kcal/mol) |
| --- | --- | --- |
| 1 | H21-N1-C2-C3 59°; N1-C2-C3-C4 176°; C4-C5-B6-O7 -69°; C5-B6-O7-H29 -2°; C5-B6-O8-H30 2°; C2 on C3 equatorial; B6 on C5 equatorial; C12 on C11 axial; N14 on C15 equatorial; hydrogen bond N14-H···N1 2.23 Å | 0.00 |
| 2 | H21-N1-C2-C3 -84°; N1-C2-C3-C4 -179°; C4-C5-B6-O7 24°; C5-B6-O7-H29 178°; C5-B6-O8-H30 -178° | 10.43 |

NC[C@@H]1C[C@H](B(O)O)CC[C@H]1C(=O)NC1CCCCC1:

| conformer | shape | relative energy (kcal/mol) |
| --- | --- | --- |
| 1 | H21-N1-C2-C3 172°; N1-C2-C3-C4 -61°; C4-C5-B6-O7 8°; C5-B6-O7-H29 -1°; C5-B6-O8-H30 -179°; C2 on C3 equatorial; B6 on C5 equatorial; C12 on C11 equatorial; N14 on C15 equatorial | 0.00 |
| 2 | H21-N1-C2-C3 172°; N1-C2-C3-C4 64°; C4-C5-B6-O7 44°; C5-B6-O7-H29 179°; C5-B6-O8-H30 1°; C2 on C3 equatorial; B6 on C5 equatorial; C12 on C11 equatorial; N14 on C15 equatorial | 0.23 |
| 3 | H21-N1-C2-C3 173°; N1-C2-C3-C4 176°; C4-C5-B6-O7 106°; C5-B6-O7-H29 -178°; C5-B6-O8-H30 179°; C2 on C3 equatorial; B6 on C5 equatorial; C12 on C11 equatorial; N14 on C15 equatorial | 1.90 |
| 4 | H21-N1-C2-C3 175°; N1-C2-C3-C4 -65°; C4-C5-B6-O7 68°; C5-B6-O7-H29 -178°; C5-B6-O8-H30 179°; C2 on C3 equatorial; B6 on C5 equatorial; C12 on C11 equatorial; N14 on C15 equatorial | 2.12 |
| 5 | H21-N1-C2-C3 50°; N1-C2-C3-C4 -170°; C4-C5-B6-O7 139°; C5-B6-O7-H29 177°; C5-B6-O8-H30 -178°; C2 on C3 equatorial; B6 on C5 equatorial; C12 on C11 equatorial; N14 on C15 equatorial | 5.36 |

C=C[C@@H](Nc1ccc(OC)cc1)C(=O)O:

| conformer | shape | relative energy (kcal/mol) |
| --- | --- | --- |
| 1 | C1-C2-C3-N4 127°; C2-C3-N4-C5 -158°; C3-N4-C5-C6 158°; C7-C8-O9-C10 179°; C2-C3-C13-O14 84° | 0.00 |
| 2 | C1-C2-C3-N4 130°; C2-C3-N4-C5 -54°; C3-N4-C5-C6 -32°; C7-C8-O9-C10 179°; C2-C3-C13-O14 -94° | 0.42 |
| 3 | C1-C2-C3-N4 125°; C2-C3-N4-C5 -156°; C3-N4-C5-C6 154°; C7-C8-O9-C10 -1°; C2-C3-C13-O14 83° | 0.43 |
| 4 | C1-C2-C3-N4 126°; C2-C3-N4-C5 179°; C3-N4-C5-C6 22°; C7-C8-O9-C10 180°; C2-C3-C13-O14 -83° | 1.10 |
| 5 | C1-C2-C3-N4 0°; C2-C3-N4-C5 -92°; C3-N4-C5-C6 26°; C7-C8-O9-C10 179°; C2-C3-C13-O14 52° | 1.28 |

CCO[C@@H]1[C@@H]2CCNC[C@H]2N[C@@H]1C(F)(F)F:

| conformer | shape | relative energy (kcal/mol) |
| --- | --- | --- |
| 1 | C1-C2-O3-C4 180°; C2-O3-C4-C5 -102°; N11-C12-C13-F14 -52°; C4 on C5 equatorial; N11 on C10 equatorial | 0.00 |
| 2 | C1-C2-O3-C4 178°; C2-O3-C4-C5 -105°; N11-C12-C13-F14 67°; C4 on C5 equatorial; N11 on C10 equatorial | 0.16 |
| 3 | C1-C2-O3-C4 77°; C2-O3-C4-C5 -131°; N11-C12-C13-F14 -52°; C4 on C5 equatorial; N11 on C10 equatorial | 1.05 |
| 4 | C1-C2-O3-C4 -84°; C2-O3-C4-C5 -101°; N11-C12-C13-F14 -53°; C4 on C5 equatorial; N11 on C10 equatorial | 1.10 |

CCO[C@@H]1[C@H]2CCNC[C@H]2N[C@@H]1C(F)(F)F:

| conformer | shape | relative energy (kcal/mol) |
| --- | --- | --- |
| 1 | C1-C2-O3-C4 -175°; C2-O3-C4-C5 -155°; N11-C12-C13-F14 56°; C4 on C5 axial; N11 on C10 equatorial | 0.00 |
| 2 | C1-C2-O3-C4 178°; C2-O3-C4-C5 -89°; N11-C12-C13-F14 -173°; C4 on C5 equatorial; N11 on C10 axial | 1.09 |
| 3 | C1-C2-O3-C4 -82°; C2-O3-C4-C5 -91°; N11-C12-C13-F14 -51°; C4 on C5 equatorial; N11 on C10 axial | 2.12 |
| 4 | C1-C2-O3-C4 70°; C2-O3-C4-C5 -113°; N11-C12-C13-F14 -172°; C4 on C5 equatorial; N11 on C10 axial | 2.26 |
| 5 | C1-C2-O3-C4 84°; C2-O3-C4-C5 -156°; N11-C12-C13-F14 -68°; C4 on C5 axial; N11 on C10 equatorial | 2.65 |

NC[SiH2]Cc1ccc(N)cc1:

| conformer | shape | relative energy (kcal/mol) |
| --- | --- | --- |
| 1 | H12-N1-C2-Si3 179°; N1-C2-Si3-C4 -60°; C2-Si3-C4-C5 -58°; Si3-C4-C5-C6 -88°; C7-C8-N9-H22 -155° | 0.00 |
| 2 | H12-N1-C2-Si3 73°; N1-C2-Si3-C4 -50°; C2-Si3-C4-C5 -48°; Si3-C4-C5-C6 112°; C7-C8-N9-H22 27° | 0.74 |
| 3 | H12-N1-C2-Si3 62°; N1-C2-Si3-C4 -77°; C2-Si3-C4-C5 46°; Si3-C4-C5-C6 77°; C7-C8-N9-H22 156° | 0.79 |
| 4 | H12-N1-C2-Si3 178°; N1-C2-Si3-C4 -64°; C2-Si3-C4-C5 179°; Si3-C4-C5-C6 90°; C7-C8-N9-H22 27° | 1.32 |
| 5 | H12-N1-C2-Si3 178°; N1-C2-Si3-C4 170°; C2-Si3-C4-C5 55°; Si3-C4-C5-C6 -97°; C7-C8-N9-H22 -27° | 1.38 |